**Interaction energies, computed (isolated molecules, molecules kept rigid in the shapes that they have in contact, zero with the same shapes far apart, ±0.004 eV)**

**Cl and CC=O, Cl···O**

distance (Å),interaction energy (eV)
2.75,-0.099
2.95,-0.248
3.15,-0.281
3.35,-0.263
3.55,-0.228
3.85,-0.172
4.15,-0.126
4.65,-0.075
5.15,-0.046
6.15,-0.020
7.15,-0.010
9.15,-0.004

**SCBr and c1ccoc1, Br···C**

distance (Å),interaction energy (eV)
3.41,-0.103
3.61,-0.192
3.81,-0.213
4.01,-0.201
4.21,-0.177
4.51,-0.138
4.81,-0.104
5.31,-0.063
5.81,-0.039
6.81,-0.016
7.81,-0.008
9.81,-0.003